Reaction enthalpies from bond strengths (computed, isolated molecules, 298.15 K, bond dissociation enthalpies in kJ/mol, machine-learned potential, ±3 kJ/mol)

CCCOc1cccc([N+](=O)[O-])c1 + BrBr → O=[N+]([O-])c1cccc(OCBr)c1 + CCBr
Broken: C-C in CCCOc1cccc([N+](=O)[O-])c1 371.9, Br-Br in BrBr 192.5
Formed: C-Br in O=[N+]([O-])c1cccc(OCBr)c1 285.4, C-Br in CCBr 296.5
ΔH = 564.4 - 581.9 = -17.5 kJ/mol